## Computed enthalpies of isomers of C6H8F3NO2 (isolated molecules, 298.15 K, ±0.01 eV)

isomer: ΔH relative to the lowest isomer listed (eV)
FC(F)(F)[C@@]12CON[C@H]1CCO2: 1.126
FC(F)(F)[C@@]12CON[C@@H]1CCO2: 0.000